**Enthalpies of isomers, calculated (gas phase, 298.15 K, from a machine-learned potential, ±0.8 kJ/mol)**

**C8H13N**

isomer              ΔH relative to the lowest isomer listed (kJ/mol)
C=C(C)/C=C\C(=C)CN  28
C=C(C)/C=C/C(=C)CN  0

**C7H10F2**

isomer             ΔH relative to the lowest isomer listed (kJ/mol)
C=C(C)C/C=C/C(F)F  0
C=C(C)C/C=C\C(F)F  8

**C7H13NSi**

isomer                         ΔH relative to the lowest isomer listed (kJ/mol)
C[Si](C)(C)[C@@H]1C[C@H]1C#N   1
C[Si](C)(C)[C@@H]1C[C@@H]1C#N  0